Electron affinities of radicals (computed, isolated molecules, 298.15 K, machine-learned potential, ±3 kJ/mol):

radical: anion | electron affinity (kJ/mol)
- COc1ccc2c(c1)[N]C=C2C(F)(F)F: COc1ccc2c(C(F)(F)F)c[n-]c2c1 | 287